Geometry (computed, gas phase, Å, at the energy minimum)

45
C15H21F3N2O2SSi
C -0.3404 2.9426 2.1377
H 0.6818 2.6854 2.4312
N -1.1087 0.2443 -0.3904
C -1.2067 -1.0769 -2.4748
C -0.5552 -0.4298 -1.4589
H -2.1435 1.5299 4.6095
C -1.0495 1.7045 1.5694
H -3.4518 -0.3677 2.4687
H 0.6125 -1.4719 3.3831
H -1.2999 4.4108 0.8870
H 0.2973 4.9067 1.4799
H -2.0944 1.9852 1.3644
S 1.1603 -0.6678 -1.5521
Si -1.0639 0.2398 2.7796
H -2.4069 -1.3903 1.4733
H -2.5486 -1.6849 3.2063
F 4.4008 -4.5625 -2.3326
C -0.4032 1.3583 0.2291
H 2.9360 -1.4308 -3.8782
F 3.8316 -4.2918 -4.3943
C -0.2833 4.0627 1.1139
C -0.3011 -1.7769 -3.3227
H -2.0996 0.4037 -0.5021
H 0.6431 -1.1656 1.6493
H -0.3905 1.5297 4.8061
H -0.8532 3.2997 3.0324
C -1.2446 0.9179 4.5136
F 4.9129 -2.7467 -3.3732
C 3.9671 -3.6819 -3.2128
C -0.3566 2.5809 -0.6847
H -1.3273 0.0995 5.2307
N -1.0464 -3.1367 -5.3931
H -2.2763 -1.0659 -2.6131
C 0.5501 -0.6882 2.6263
C 2.2030 -2.2041 -3.6489
H 0.6263 1.0349 0.4129
H 1.4100 -0.0302 2.7647
H -1.3880 2.8872 -0.9165
C -0.7149 -2.5292 -4.4638
H 1.8941 -2.6975 -4.5697
H 0.1547 2.3494 -1.6185
C -2.5019 -0.9050 2.4440
C 1.0145 -1.6451 -2.9631
O 2.8128 -3.1697 -2.7645
O 0.3477 3.6441 -0.0849

Structure: C[Si](C)(C)[C@H]1CCOC[C@@H]1Nc1cc(C#N)c(COC(F)(F)F)s1